Reaction energies (computed, isolated molecules, 298.15 K, from a machine-learned potential, ±2 kJ/mol):

| reaction | ΔH (kJ/mol) | ΔG (kJ/mol) |
| --- | --- | --- |
| FC(F)CCS + chlorine, ClCl → FC(F)(Cl)CCS + hydrogen chloride, Cl | -124.9 | -122.2 |
| FC(F)CCS + chlorine, ClCl → FC(F)C(Cl)CS + hydrogen chloride, Cl | -114.8 | -110.8 |